# Proton affinities of CCC(=O)CC=O (calculated, gas phase, 298.15 K, machine-learned potential, ±0.4 kcal/mol)

ion formed: atom | proton affinity (kcal/mol)
- CCC(=[OH+])CC=O: O | 202.0